# Electron affinities of radicals (computed, gas phase, 298.15 K, ±0.6 kcal/mol)

radical	anion	electron affinity (kcal/mol)
CN(C)C[N]C(=O)c1cccc(N(C)C)c1	CN(C)C[N-]C(=O)c1cccc(N(C)C)c1	67.8